# Computed effects of one substituent (isolated molecules, 298.15 K, from a machine-learned potential, ±0.02 eV)

## Bond dissociation enthalpy

substituent: molecule, product, bond dissociation enthalpy (eV)
methylthio: CSC1CCNCC1, CSC1C[CH]NCC1 + [H], 3.960
acetyl: CC(=O)C1CCNCC1, CC(=O)C1C[CH]NCC1 + [H], 3.965
methylsulfonyl: CS(=O)(=O)C1CCNCC1, CS(=O)(=O)C1C[CH]NCC1 + [H], 3.991
methyl: CC1CCNCC1, CC1C[CH]NCC1 + [H], 3.983
hydroxymethyl: OCC1CCNCC1, OCC1C[CH]NCC1 + [H], 3.982
phenyl: c1ccc(C2CCNCC2)cc1, [CH]1CC(c2ccccc2)CCN1 + [H], 3.986
carbamoyl: NC(=O)C1CCNCC1, NC(=O)C1C[CH]NCC1 + [H], 3.972
vinyl: C=CC1CCNCC1, C=CC1C[CH]NCC1 + [H], 3.984
isopropyl: CC(C)C1CCNCC1, CC(C)C1C[CH]NCC1 + [H], 3.980
methoxycarbonyl: COC(=O)C1CCNCC1, COC(=O)C1C[CH]NCC1 + [H], 3.978
ethynyl: C#CC1CCNCC1, C#CC1C[CH]NCC1 + [H], 3.966
mercapto: SC1CCNCC1, SC1C[CH]NCC1 + [H], 3.982

substituent: molecule, product, bond dissociation enthalpy (eV)
methylsulfonyl: CS(=O)(=O)CC(=O)NCC=O, CS(=O)(=O)[CH]C(=O)NCC=O + [H], 4.361
hydroxy: O=CCNC(=O)CO, O=CCNC(=O)[CH]O + [H], 3.679
fluoro: O=CCNC(=O)CF, O=CCNC(=O)[CH]F + [H], 4.130
isopropyl: CC(C)CC(=O)NCC=O, CC(C)[CH]C(=O)NCC=O + [H], 4.108
dimethylamino: CN(C)CC(=O)NCC=O, CN(C)[CH]C(=O)NCC=O + [H], 3.856
bromo: O=CCNC(=O)CBr, O=CCNC(=O)[CH]Br + [H], 4.077
vinyl: C=CCC(=O)NCC=O, C=C[CH]C(=O)NCC=O + [H], 3.633
formyl: O=CCNC(=O)CC=O, O=C[CH]C(=O)NCC=O + [H], 3.906
azidocarbonyl: [N-]=[N+]=NC(=O)CC(=O)NCC=O, [N-]=[N+]=NC(=O)[CH]C(=O)NCC=O + [H], 4.014
cyclopropyl: O=CCNC(=O)CC1CC1, O=CCNC(=O)[CH]C1CC1 + [H], 4.001
ethynyl: C#CCC(=O)NCC=O, C#C[CH]C(=O)NCC=O + [H], 3.755
4-pyridyl: O=CCNC(=O)Cc1ccncc1, O=CCNC(=O)[CH]c1ccncc1 + [H], 3.739

## Hydrolysis of the C(=O)-O bond with O

substituent: molecule, product, reaction enthalpy (eV)
carbamoyl: NC(=O)COC(=O)C[N+](=O)[O-], NC(=O)CO + O=C(O)C[N+](=O)[O-], 0.142
aminomethyl: NCCOC(=O)C[N+](=O)[O-], NCCO + O=C(O)C[N+](=O)[O-], 0.185
cyclopropyl: O=C(C[N+](=O)[O-])OCC1CC1, O=C(O)C[N+](=O)[O-] + OCC1CC1, 0.235
methoxy: COCOC(=O)C[N+](=O)[O-], COCO + O=C(O)C[N+](=O)[O-], 0.097
vinyl: C=CCOC(=O)C[N+](=O)[O-], C=CCO + O=C(O)C[N+](=O)[O-], 0.203
H: COC(=O)C[N+](=O)[O-], CO + O=C(O)C[N+](=O)[O-], 0.245
bromo: O=C(C[N+](=O)[O-])OCBr, O=C(O)C[N+](=O)[O-] + OCBr, 0.010
ethynyl: C#CCOC(=O)C[N+](=O)[O-], C#CCO + O=C(O)C[N+](=O)[O-], 0.144
carboxy: O=C(O)COC(=O)C[N+](=O)[O-], O=C(O)CO + O=C(O)C[N+](=O)[O-], 0.066
benzyl: O=C(C[N+](=O)[O-])OCCc1ccccc1, O=C(O)C[N+](=O)[O-] + OCCc1ccccc1, 0.224
tert-butyl: CC(C)(C)COC(=O)C[N+](=O)[O-], CC(C)(C)CO + O=C(O)C[N+](=O)[O-], 0.288
isopropyl: CC(C)COC(=O)C[N+](=O)[O-], CC(C)CO + O=C(O)C[N+](=O)[O-], 0.275